Effects of one substituent, calculated (isolated molecules, 298.15 K, machine-learned potential, ±0.6 kcal/mol)

Bond dissociation enthalpy:

substituent: molecule, product, bond dissociation enthalpy (kcal/mol)
cyclopropyl: O=C1CC(C(F)(F)F)CCN1C1CC1, O=C1[CH]C(C(F)(F)F)CCN1C1CC1 + [H], 94.0
cyano: N#CN1CCC(C(F)(F)F)CC1=O, N#CN1CCC(C(F)(F)F)[CH]C1=O + [H], 94.6
isopropyl: CC(C)N1CCC(C(F)(F)F)CC1=O, CC(C)N1CCC(C(F)(F)F)[CH]C1=O + [H], 95.1
methylthio: CSN1CCC(C(F)(F)F)CC1=O, CSN1CCC(C(F)(F)F)[CH]C1=O + [H], 95.2
benzyl: O=C1CC(C(F)(F)F)CCN1Cc1ccccc1, O=C1[CH]C(C(F)(F)F)CCN1Cc1ccccc1 + [H], 95.3
amino: NN1CCC(C(F)(F)F)CC1=O, NN1CCC(C(F)(F)F)[CH]C1=O + [H], 95.4
H: O=C1CC(C(F)(F)F)CCN1, O=C1[CH]C(C(F)(F)F)CCN1 + [H], 95.4
ethyl: CCN1CCC(C(F)(F)F)CC1=O, CCN1CCC(C(F)(F)F)[CH]C1=O + [H], 95.4
dimethylamino: CN(C)N1CCC(C(F)(F)F)CC1=O, CN(C)N1CCC(C(F)(F)F)[CH]C1=O + [H], 95.5
chloro: O=C1CC(C(F)(F)F)CCN1Cl, O=C1[CH]C(C(F)(F)F)CCN1Cl + [H], 95.6
acetoxy: CC(=O)ON1CCC(C(F)(F)F)CC1=O, CC(=O)ON1CCC(C(F)(F)F)[CH]C1=O + [H], 96.0
fluoro: O=C1CC(C(F)(F)F)CCN1F, O=C1[CH]C(C(F)(F)F)CCN1F + [H], 96.1

substituent: molecule, product, bond dissociation enthalpy (kcal/mol)
vinyl: C=Cc1cccc(C(=O)NCC=O)c1, C=Cc1[c]ccc(C(=O)NCC=O)c1 + [H], 112.4
cyclopropyl: O=CCNC(=O)c1cccc(C2CC2)c1, O=CCNC(=O)c1cc[c]c(C2CC2)c1 + [H], 112.5
phenyl: O=CCNC(=O)c1cccc(-c2ccccc2)c1, O=CCNC(=O)c1cc[c]c(-c2ccccc2)c1 + [H], 112.7
ethyl: CCc1cccc(C(=O)NCC=O)c1, CCc1[c]ccc(C(=O)NCC=O)c1 + [H], 112.7
carbamoyl: NC(=O)c1cccc(C(=O)NCC=O)c1, NC(=O)c1[c]ccc(C(=O)NCC=O)c1 + [H], 112.8
mercapto: O=CCNC(=O)c1cccc(S)c1, O=CCNC(=O)c1cc[c]c(S)c1 + [H], 113.4
acetoxy: CC(=O)Oc1cccc(C(=O)NCC=O)c1, CC(=O)Oc1[c]ccc(C(=O)NCC=O)c1 + [H], 113.8
methoxycarbonyl: COC(=O)c1cccc(C(=O)NCC=O)c1, COC(=O)c1[c]ccc(C(=O)NCC=O)c1 + [H], 114.0
bromo: O=CCNC(=O)c1cccc(Br)c1, O=CCNC(=O)c1cc[c]c(Br)c1 + [H], 114.2
methylsulfonyl: CS(=O)(=O)c1cccc(C(=O)NCC=O)c1, CS(=O)(=O)c1[c]ccc(C(=O)NCC=O)c1 + [H], 114.6
chloro: O=CCNC(=O)c1cccc(Cl)c1, O=CCNC(=O)c1cc[c]c(Cl)c1 + [H], 114.7
cyano: N#Cc1cccc(C(=O)NCC=O)c1, N#Cc1[c]ccc(C(=O)NCC=O)c1 + [H], 114.8

Proton affinity:

substituent: molecule, product, proton affinity (kcal/mol)
bromo: NC(Br)C(=O)OCCc1ccccc1, [NH3+]C(Br)C(=O)OCCc1ccccc1, 212.2
fluoro: NC(F)C(=O)OCCc1ccccc1, [NH3+]C(F)C(=O)OCCc1ccccc1, 212.4
trifluoromethyl: NC(C(=O)OCCc1ccccc1)C(F)(F)F, [NH3+]C(C(=O)OCCc1ccccc1)C(F)(F)F, 214.0
acetoxy: CC(=O)OC(N)C(=O)OCCc1ccccc1, CC(=O)OC([NH3+])C(=O)OCCc1ccccc1, 218.2
hydroxy: NC(O)C(=O)OCCc1ccccc1, [NH3+]C(O)C(=O)OCCc1ccccc1, 222.4
methoxycarbonyl: COC(=O)C(N)C(=O)OCCc1ccccc1, COC(=O)C([NH3+])C(=O)OCCc1ccccc1, 226.6
hydroxymethyl: NC(CO)C(=O)OCCc1ccccc1, [NH3+]C(CO)C(=O)OCCc1ccccc1, 226.8
acetyl: CC(=O)C(N)C(=O)OCCc1ccccc1, CC(=O)C([NH3+])C(=O)OCCc1ccccc1, 226.9
ethyl: CCC(N)C(=O)OCCc1ccccc1, CCC([NH3+])C(=O)OCCc1ccccc1, 227.6
amino: NC(N)C(=O)OCCc1ccccc1, NC([NH3+])C(=O)OCCc1ccccc1, 228.0
acetamido: CC(=O)NC(N)C(=O)OCCc1ccccc1, CC(=O)NC([NH3+])C(=O)OCCc1ccccc1, 231.2
aminomethyl: NCC(N)C(=O)OCCc1ccccc1, NCC([NH3+])C(=O)OCCc1ccccc1, 233.4